**Conformers, calculated (gas phase, atoms numbered as in the SMILES, hydrogens last, machine-learned potential, ±0.4 kJ/mol)**

**O=[N+]([O-])c1nsc(/C=N\c2ccncc2)n1**

conformer	shape	energy above the lowest (kJ/mol)
1	O1-N2-C4-N5 9°; S6-C7-C8-N9 1°; C8-N9-C10-C11 -91°	0.0
2	O1-N2-C4-N5 155°; S6-C7-C8-N9 -1°; C8-N9-C10-C11 94°	0.2
3	O1-N2-C4-N5 155°; S6-C7-C8-N9 171°; C8-N9-C10-C11 -87°	19.3

**O=CC[C@@H](CO)CCCl**

conformer	shape	energy above the lowest (kJ/mol)
1	O1-C2-C3-C4 12°; C2-C3-C4-C5 -62°; C3-C4-C5-O6 88°; C4-C5-O6-H16 -54°; C3-C4-C7-C8 177°; hydrogen bond O6-H···O1 1.89 Å	0.0
2	O1-C2-C3-C4 2°; C2-C3-C4-C5 71°; C3-C4-C5-O6 67°; C4-C5-O6-H16 -172°; C3-C4-C7-C8 -175°	3.8
3	O1-C2-C3-C4 2°; C2-C3-C4-C5 71°; C3-C4-C5-O6 68°; C4-C5-O6-H16 -174°; C3-C4-C7-C8 -179°	7.7
4	O1-C2-C3-C4 1°; C2-C3-C4-C5 83°; C3-C4-C5-O6 -45°; C4-C5-O6-H16 -48°; C3-C4-C7-C8 177°; hydrogen bond O6-H···O1 2.18 Å	7.8
5	O1-C2-C3-C4 27°; C2-C3-C4-C5 -72°; C3-C4-C5-O6 84°; C4-C5-O6-H16 -49°; C3-C4-C7-C8 61°; hydrogen bond O6-H···O1 1.87 Å	8.4

**CC(C)(C)[C@@H]1CCOC[C@@]1(S)B(O)O**

conformer	shape	energy above the lowest (kJ/mol)
1	C1-C2-C5-C6 160°; C9-C10-S11-H31 -27°; C9-C10-B12-O13 75°; C10-B12-O13-H32 -174°; C10-B12-O14-H33 -3°; C2 on C5 equatorial; S11 on C10 axial; B12 on C10 equatorial	0.0
2	C1-C2-C5-C6 36°; C9-C10-S11-H31 -27°; C9-C10-B12-O13 -98°; C10-B12-O13-H32 -3°; C10-B12-O14-H33 8°; C2 on C5 equatorial; S11 on C10 axial; B12 on C10 equatorial	13.6
3	C1-C2-C5-C6 163°; C9-C10-S11-H31 -49°; C9-C10-B12-O13 64°; C10-B12-O13-H32 -177°; C10-B12-O14-H33 177°; C2 on C5 equatorial; S11 on C10 axial; B12 on C10 equatorial	25.4
4	C1-C2-C5-C6 164°; C9-C10-S11-H31 139°; C9-C10-B12-O13 -112°; C10-B12-O13-H32 177°; C10-B12-O14-H33 -176°; C2 on C5 equatorial; S11 on C10 axial; B12 on C10 equatorial	30.2

**CC(C)(C)[C@@H]1CCOC[C@]1(S)B(O)O**

conformer	shape	energy above the lowest (kJ/mol)
1	C1-C2-C5-C6 169°; C9-C10-S11-H31 -142°; C9-C10-B12-O13 -35°; C10-B12-O13-H32 3°; C10-B12-O14-H33 -179°; C2 on C5 equatorial; S11 on C10 equatorial; B12 on C10 axial; hydrogen bond O13-H···O8 1.94 Å	0.0
2	C1-C2-C5-C6 48°; C9-C10-S11-H31 56°; C9-C10-B12-O13 143°; C10-B12-O13-H32 -178°; C10-B12-O14-H33 3°; C2 on C5 equatorial; S11 on C10 equatorial; B12 on C10 axial; hydrogen bond O14-H···O8 1.93 Å	0.9
3	C1-C2-C5-C6 176°; C9-C10-S11-H31 81°; C9-C10-B12-O13 141°; C10-B12-O13-H32 -1°; C10-B12-O14-H33 5°; C2 on C5 equatorial; S11 on C10 equatorial; B12 on C10 axial; hydrogen bond O14-H···O8 1.95 Å	8.2
4	C1-C2-C5-C6 -163°; C9-C10-S11-H31 -159°; C9-C10-B12-O13 163°; C10-B12-O13-H32 180°; C10-B12-O14-H33 176°; C2 on C5 axial; S11 on C10 axial; B12 on C10 equatorial	40.3